Computed deprotonation enthalpies (isolated molecules, 298.15 K, ±2 kJ/mol)

**CC(C)C1CC(N(C)C)C(=O)O1**

| ion formed | atom | deprotonation enthalpy (kJ/mol) |
| --- | --- | --- |
| CC(C)C1C[C-](N(C)C)C(=O)O1 | C | 1532.0 |

**CC(C)C1CC(N(C)C)OC1=O**

| ion formed | atom | deprotonation enthalpy (kJ/mol) |
| --- | --- | --- |
| CC(C)[C-]1CC(N(C)C)OC1=O | C | 1528.4 |

**CC(C)C1CC(N)OC1=O**

| ion formed | atom | deprotonation enthalpy (kJ/mol) |
| --- | --- | --- |
| CC(C)[C-]1CC(N)OC1=O | C | 1532.1 |

**CC(C)C1CC(O)C(=O)O1**

| ion formed | atom | deprotonation enthalpy (kJ/mol) |
| --- | --- | --- |
| CC(C)C1CC([O-])C(=O)O1 | O | 1513.5 |
| CC(C)C1C[C-](O)C(=O)O1 | C | 1545.2 |

**CC(C)C1CC(S(C)(=O)=O)C(=O)O1**

| ion formed | atom | deprotonation enthalpy (kJ/mol) |
| --- | --- | --- |
| CC(C)C1C[C-](S(C)(=O)=O)C(=O)O1 | C | 1429.6 |
| [CH2-]S(=O)(=O)C1CC(C(C)C)OC1=O | C | 1497.3 |

**CC(C)C1CC([N+](=O)[O-])OC1=O**

| ion formed | atom | deprotonation enthalpy (kJ/mol) |
| --- | --- | --- |
| CC(C)C1C[C-]([N+](=O)[O-])OC1=O | C | 1472.6 |
| CC(C)[C-]1CC([N+](=O)[O-])OC1=O | C | 1477.8 |